Electron affinities of radicals (calculated, gas phase, 298.15 K, ±0.019 eV):

{"radical": "C=C(C)CP[O]", "anion": "C=C(C)CP[O-]", "electron_affinity_ev": 1.913}
{"radical": "[C]#CPCC1CC1", "anion": "[C-]#CPCC1CC1", "electron_affinity_ev": 3.087}
{"radical": "[C]#CCPCSC", "anion": "[C-]#CCPCSC", "electron_affinity_ev": 3.218}
{"radical": "[C]#CCPCCl", "anion": "[C-]#CCPCCl", "electron_affinity_ev": 3.267}